# Computed tautomeric equilibria (isolated molecules, 298.15 K, ±2 kJ/mol)

tautomer A: tautomer B; ΔH (A to B) (kJ/mol); ΔG (A to B) (kJ/mol); B at equilibrium (%)
O=C(O)CC(=O)OC[N+](=O)[O-]: O=C(O)C=C(O)OC[N+](=O)[O-]; 36; 42; <1
O=C(O)CC(=O)OC[N+](=O)[O-]: O=C(O)CC(=O)OC=[N+]([O-])O; 71; 69; <1
O=C(O)CC(=O)OC[N+](=O)[O-]: O=C(C=C(O)O)OC[N+](=O)[O-]; 28; 34; <1
O=C(O)CC(=O)OC[N+](=O)[O-]: O=C(O)C=C(O)OC=[N+]([O-])O; 107; 111; <1